Computed electron affinities of radicals (isolated molecules, 298.15 K, from a machine-learned potential, ±0.5 kcal/mol)

| radical | anion | electron affinity (kcal/mol) |
| --- | --- | --- |
| [CH2]S(=O)(=O)N1CCCC1 | [CH2-]S(=O)(=O)N1CCCC1 | 50.3 |